**Acidities (computed, gas phase, 298.15 K, ±2 kJ/mol)**

**CN(C)CC=CCS**

{"ion_formed": "CN(C)CC=CC[S-]", "atom": "S", "deprotonation_enthalpy_kj_per_mol": 1467}

**CN(C)CC=CCS(C)(=O)=O**

{"ion_formed": "CN(C)CC=C[CH-]S(C)(=O)=O", "atom": "C", "deprotonation_enthalpy_kj_per_mol": 1479}
{"ion_formed": "[CH2-]S(=O)(=O)CC=CCN(C)C", "atom": "C", "deprotonation_enthalpy_kj_per_mol": 1523}

**COC(=O)CC=CCC(C)(C)C**

{"ion_formed": "COC(=O)[CH-]C=CCC(C)(C)C", "atom": "C", "deprotonation_enthalpy_kj_per_mol": 1488}

**COC(=O)CC=CCC(C)C**

{"ion_formed": "COC(=O)[CH-]C=CCC(C)C", "atom": "C", "deprotonation_enthalpy_kj_per_mol": 1488}

**COC(=O)CC=CCC(F)(F)F**

{"ion_formed": "COC(=O)[CH-]C=CCC(F)(F)F", "atom": "C", "deprotonation_enthalpy_kj_per_mol": 1460}

**COC(=O)CC=CCC1CC1**

{"ion_formed": "COC(=O)[CH-]C=CCC1CC1", "atom": "C", "deprotonation_enthalpy_kj_per_mol": 1485}